Calculated enthalpies of homolysis (gas phase, 298.15 K, ±2 kJ/mol)

**COc1cc(O)n[nH]1**

bond	radicals formed	enthalpy of homolysis (kJ/mol)
C-H	COc1[c]c(O)n[nH]1 + hydrogen atom, [H]	510.7
C-O	COc1c[c]n[nH]1 + hydroxyl radical, [OH]	490.9
C-O	methoxy radical, C[O] + Oc1c[c][nH]n1	450.8
C-H	[CH2]Oc1cc(O)n[nH]1 + hydrogen atom, [H]	414.7
N-H	COC1=CC(O)=N[N]1 + hydrogen atom, [H]	381.1
O-H	COc1cc([O])n[nH]1 + hydrogen atom, [H]	358.1
C-O	methyl radical, [CH3] + [O]c1cc(O)n[nH]1	228.4

**COc1cc(OC(C)=O)[nH]n1**

bond	radicals formed	enthalpy of homolysis (kJ/mol)
C-H	COc1[c]c(OC(C)=O)[nH]n1 + hydrogen atom, [H]	513.3
C-O	methoxy radical, C[O] + CC(=O)Oc1c[c]n[nH]1	451.6
C-O	COc1c[c][nH]n1 + CC([O])=O	441.5
C-H	[CH2]Oc1cc(OC(C)=O)[nH]n1 + hydrogen atom, [H]	412.7
C-H	[CH2]C(=O)Oc1cc(OC)n[nH]1 + hydrogen atom, [H]	410.6
C-C	COc1cc(O[C]=O)[nH]n1 + methyl radical, [CH3]	402.4
N-H	COC1=N[N]C(OC(C)=O)=C1 + hydrogen atom, [H]	396.3
C-O	COc1cc([O])[nH]n1 + acetyl radical, C[C]=O	276.1
C-O	methyl radical, [CH3] + CC(=O)Oc1cc([O])n[nH]1	274.2

**COc1cc(S(C)(=O)=O)n[nH]1**

bond	radicals formed	enthalpy of homolysis (kJ/mol)
C-H	COc1[c]c(S(C)(=O)=O)n[nH]1 + hydrogen atom, [H]	515.3
C-O	methoxy radical, C[O] + CS(=O)(=O)c1c[c][nH]n1	454.6
C-H	[CH2]S(=O)(=O)c1cc(OC)[nH]n1 + hydrogen atom, [H]	438.7
C-H	[CH2]Oc1cc(S(C)(=O)=O)n[nH]1 + hydrogen atom, [H]	419.1
N-H	COC1=CC(S(C)(=O)=O)=N[N]1 + hydrogen atom, [H]	405.5
C-S	COc1c[c]n[nH]1 + C[S](=O)=O	354.6
C-S	COc1cc([S](=O)=O)n[nH]1 + methyl radical, [CH3]	306.0
C-O	methyl radical, [CH3] + CS(=O)(=O)c1cc([O])[nH]n1	244.2

**CS(=O)(=O)c1cc(-c2ccccc2)[nH]n1**

bond	radicals formed	enthalpy of homolysis (kJ/mol)
C-C	CS(=O)(=O)c1c[c][nH]n1 + phenyl radical, [c]1ccccc1	529.7
C-H	CS(=O)(=O)c1[c]c(-c2ccccc2)[nH]n1 + hydrogen atom, [H]	513.3
C-H	CS(=O)(=O)c1cc(-c2cc[c]cc2)[nH]n1 + hydrogen atom, [H]	474.0
C-H	CS(=O)(=O)c1cc(-c2c[c]ccc2)[nH]n1 + hydrogen atom, [H]	473.3
C-H	CS(=O)(=O)c1cc(-c2[c]cccc2)[nH]n1 + hydrogen atom, [H]	468.2
C-H	[CH2]S(=O)(=O)c1cc(-c2ccccc2)[nH]n1 + hydrogen atom, [H]	438.6
N-H	CS(=O)(=O)C1=N[N]C(c2ccccc2)=C1 + hydrogen atom, [H]	423.0
C-S	C[S](=O)=O + [c]1cc(-c2ccccc2)[nH]n1	356.2
C-S	methyl radical, [CH3] + O=[S](=O)c1cc(-c2ccccc2)[nH]n1	306.1

**CS(=O)(=O)c1cc(Br)[nH]n1**

bond	radicals formed	enthalpy of homolysis (kJ/mol)
C-H	CS(=O)(=O)c1[c]c(Br)[nH]n1 + hydrogen atom, [H]	517.5
N-H	CS(=O)(=O)C1=N[N]C(Br)=C1 + hydrogen atom, [H]	440.7
C-H	[CH2]S(=O)(=O)c1cc(Br)[nH]n1 + hydrogen atom, [H]	436.5
C-Br	CS(=O)(=O)c1c[c][nH]n1 + bromine atom, [Br]	356.7
C-S	C[S](=O)=O + Brc1c[c]n[nH]1	349.0
C-S	methyl radical, [CH3] + O=[S](=O)c1cc(Br)[nH]n1	314.0

**CS(=O)(=O)c1cc(C(F)(F)F)[nH]n1**

bond	radicals formed	enthalpy of homolysis (kJ/mol)
C-H	CS(=O)(=O)c1[c]c(C(F)(F)F)[nH]n1 + hydrogen atom, [H]	518.6
C-F	CS(=O)(=O)c1cc([C](F)F)[nH]n1 + fluorine atom, [F]	499.2
C-C	CS(=O)(=O)c1c[c][nH]n1 + F[C](F)F	475.4
N-H	CS(=O)(=O)C1=N[N]C(C(F)(F)F)=C1 + hydrogen atom, [H]	468.1
C-H	[CH2]S(=O)(=O)c1cc(C(F)(F)F)[nH]n1 + hydrogen atom, [H]	439.0
C-S	C[S](=O)=O + FC(F)(F)c1c[c]n[nH]1	351.4
C-S	methyl radical, [CH3] + O=[S](=O)c1cc(C(F)(F)F)[nH]n1	308.6

**CS(=O)(=O)c1cc(C(N)=O)n[nH]1**

bond	radicals formed	enthalpy of homolysis (kJ/mol)
C-H	CS(=O)(=O)c1[c]c(C(N)=O)n[nH]1 + hydrogen atom, [H]	516.5
N-H	CS(=O)(=O)c1cc(C([NH])=O)n[nH]1 + hydrogen atom, [H]	484.2
N-H	CS(=O)(=O)C1=CC(C(N)=O)=N[N]1 + hydrogen atom, [H]	466.5
C-C	CS(=O)(=O)c1c[c]n[nH]1 + N[C]=O	453.8
C-H	[CH2]S(=O)(=O)c1cc(C(N)=O)n[nH]1 + hydrogen atom, [H]	436.6
C-N	CS(=O)(=O)c1cc([C]=O)n[nH]1 + amino radical, [NH2]	431.3
C-S	C[S](=O)=O + NC(=O)c1c[c][nH]n1	363.4
C-S	methyl radical, [CH3] + NC(=O)c1cc([S](=O)=O)[nH]n1	308.8

**CS(=O)(=O)c1cc(CN)[nH]n1**

bond	radicals formed	enthalpy of homolysis (kJ/mol)
C-H	CS(=O)(=O)c1[c]c(CN)[nH]n1 + hydrogen atom, [H]	513.4
N-H	CS(=O)(=O)C1=N[N]C(CN)=C1 + hydrogen atom, [H]	456.4
C-C	CS(=O)(=O)c1c[c][nH]n1 + [CH2]N	443.7
C-H	[CH2]S(=O)(=O)c1cc(CN)[nH]n1 + hydrogen atom, [H]	438.4
N-H	CS(=O)(=O)c1cc(C[NH])[nH]n1 + hydrogen atom, [H]	420.7
C-S	C[S](=O)=O + NCc1c[c]n[nH]1	358.1
C-H	CS(=O)(=O)c1cc([CH]N)[nH]n1 + hydrogen atom, [H]	351.8
C-N	[CH2]c1cc(S(C)(=O)=O)n[nH]1 + amino radical, [NH2]	316.9
C-S	methyl radical, [CH3] + NCc1cc([S](=O)=O)n[nH]1	305.7